**Calculated enthalpies of homolysis (gas phase, 298.15 K, ±0.02 eV)**

CCNC(=O)c1cccc(N)c1

{"bond": "C-C", "radicals_formed": "methyl radical ([CH3]) + [CH2]NC(=O)c1cccc(N)c1", "enthalpy_of_homolysis_ev": 3.605}
{"bond": "N-H", "radicals_formed": "CCNC(=O)c1cccc([NH])c1 + hydrogen atom ([H])", "enthalpy_of_homolysis_ev": 3.966}
{"bond": "C-H", "radicals_formed": "C[CH]NC(=O)c1cccc(N)c1 + hydrogen atom ([H])", "enthalpy_of_homolysis_ev": 4.005}
{"bond": "C-N", "radicals_formed": "ethyl radical ([CH2]C) + [NH]C(=O)c1cccc(N)c1", "enthalpy_of_homolysis_ev": 4.090}
{"bond": "C-N", "radicals_formed": "CC[NH] + Nc1cccc([C]=O)c1", "enthalpy_of_homolysis_ev": 4.173}
{"bond": "C-C", "radicals_formed": "CCN[C]=O + Nc1c[c]ccc1", "enthalpy_of_homolysis_ev": 4.397}
{"bond": "C-H", "radicals_formed": "[CH2]CNC(=O)c1cccc(N)c1 + hydrogen atom ([H])", "enthalpy_of_homolysis_ev": 4.433}
{"bond": "C-N", "radicals_formed": "CCNC(=O)c1c[c]ccc1 + amino radical ([NH2])", "enthalpy_of_homolysis_ev": 4.543}
{"bond": "N-H", "radicals_formed": "CC[N]C(=O)c1cccc(N)c1 + hydrogen atom ([H])", "enthalpy_of_homolysis_ev": 4.610}
{"bond": "C-H", "radicals_formed": "CCNC(=O)c1[c]ccc(N)c1 + hydrogen atom ([H])", "enthalpy_of_homolysis_ev": 4.848}
{"bond": "C-H", "radicals_formed": "CCNC(=O)c1[c]c(N)ccc1 + hydrogen atom ([H])", "enthalpy_of_homolysis_ev": 4.863}
{"bond": "C-H", "radicals_formed": "CCNC(=O)c1c[c]cc(N)c1 + hydrogen atom ([H])", "enthalpy_of_homolysis_ev": 4.883}
{"bond": "C-H", "radicals_formed": "CCNC(=O)c1cc[c]c(N)c1 + hydrogen atom ([H])", "enthalpy_of_homolysis_ev": 4.917}

COc1cc([N+](=O)[O-])c(C(C)(C)C)o1

{"bond": "C-O", "radicals_formed": "methyl radical ([CH3]) + CC(C)(C)c1oc([O])cc1[N+](=O)[O-]", "enthalpy_of_homolysis_ev": 2.104}
{"bond": "C-C", "radicals_formed": "COc1cc([N+](=O)[O-])c([C](C)C)o1 + methyl radical ([CH3])", "enthalpy_of_homolysis_ev": 3.067}
{"bond": "C-N", "radicals_formed": "COc1c[c]c(C(C)(C)C)o1 + O=[N+][O-]", "enthalpy_of_homolysis_ev": 3.287}
{"bond": "C-H", "radicals_formed": "[CH2]Oc1cc([N+](=O)[O-])c(C(C)(C)C)o1 + hydrogen atom ([H])", "enthalpy_of_homolysis_ev": 4.323}
{"bond": "C-H", "radicals_formed": "[CH2]C(C)(C)c1oc(OC)cc1[N+](=O)[O-] + hydrogen atom ([H])", "enthalpy_of_homolysis_ev": 4.433}
{"bond": "C-O", "radicals_formed": "methoxy radical (C[O]) + CC(C)(C)c1o[c]cc1[N+](=O)[O-]", "enthalpy_of_homolysis_ev": 4.781}
{"bond": "C-C", "radicals_formed": "COc1cc([N+](=O)[O-])[c]o1 + tert-butyl radical (C[C](C)C)", "enthalpy_of_homolysis_ev": 4.818}
{"bond": "C-H", "radicals_formed": "COc1[c]c([N+](=O)[O-])c(C(C)(C)C)o1 + hydrogen atom ([H])", "enthalpy_of_homolysis_ev": 5.331}

CSCC(=O)N(C)Cc1ccccc1

{"bond": "C-S", "radicals_formed": "C[S] + [CH2]C(=O)N(C)Cc1ccccc1", "enthalpy_of_homolysis_ev": 3.054}
{"bond": "C-S", "radicals_formed": "methyl radical ([CH3]) + CN(Cc1ccccc1)C(=O)C[S]", "enthalpy_of_homolysis_ev": 3.264}
{"bond": "C-N", "radicals_formed": "C[N]C(=O)CSC + benzyl radical ([CH2]c1ccccc1)", "enthalpy_of_homolysis_ev": 3.387}
{"bond": "C-C", "radicals_formed": "[CH2]SC + CN([C]=O)Cc1ccccc1", "enthalpy_of_homolysis_ev": 3.392}
{"bond": "C-H", "radicals_formed": "CSCC(=O)N(C)[CH]c1ccccc1 + hydrogen atom ([H])", "enthalpy_of_homolysis_ev": 3.687}
{"bond": "C-H", "radicals_formed": "CS[CH]C(=O)N(C)Cc1ccccc1 + hydrogen atom ([H])", "enthalpy_of_homolysis_ev": 3.830}
{"bond": "C-N", "radicals_formed": "CSCC(=O)[N]Cc1ccccc1 + methyl radical ([CH3])", "enthalpy_of_homolysis_ev": 3.839}
{"bond": "C-N", "radicals_formed": "CSC[C]=O + C[N]Cc1ccccc1", "enthalpy_of_homolysis_ev": 4.012}
{"bond": "C-H", "radicals_formed": "[CH2]N(Cc1ccccc1)C(=O)CSC + hydrogen atom ([H])", "enthalpy_of_homolysis_ev": 4.037}
{"bond": "C-H", "radicals_formed": "[CH2]SCC(=O)N(C)Cc1ccccc1 + hydrogen atom ([H])", "enthalpy_of_homolysis_ev": 4.091}
{"bond": "C-C", "radicals_formed": "[CH2]N(C)C(=O)CSC + phenyl radical ([c]1ccccc1)", "enthalpy_of_homolysis_ev": 4.178}
{"bond": "C-H", "radicals_formed": "CSCC(=O)N(C)Cc1[c]cccc1 + hydrogen atom ([H])", "enthalpy_of_homolysis_ev": 4.867}
{"bond": "C-H", "radicals_formed": "CSCC(=O)N(C)Cc1c[c]ccc1 + hydrogen atom ([H])", "enthalpy_of_homolysis_ev": 4.876}
{"bond": "C-H", "radicals_formed": "CSCC(=O)N(C)Cc1cc[c]cc1 + hydrogen atom ([H])", "enthalpy_of_homolysis_ev": 4.889}

CS(=O)(=O)C1CCCC1C(N)=O

{"bond": "C-S", "radicals_formed": "methyl radical ([CH3]) + NC(=O)C1CCCC1[S](=O)=O", "enthalpy_of_homolysis_ev": 3.173}
{"bond": "C-S", "radicals_formed": "C[S](=O)=O + NC(=O)C1[CH]CCC1", "enthalpy_of_homolysis_ev": 3.223}
{"bond": "C-C", "radicals_formed": "CS(=O)(=O)C1[CH]CCC1 + N[C]=O", "enthalpy_of_homolysis_ev": 3.822}
{"bond": "C-H", "radicals_formed": "CS(=O)(=O)C1CCC[C]1C(N)=O + hydrogen atom ([H])", "enthalpy_of_homolysis_ev": 3.986}
{"bond": "C-H", "radicals_formed": "CS(=O)(=O)[C]1CCCC1C(N)=O + hydrogen atom ([H])", "enthalpy_of_homolysis_ev": 4.187}
{"bond": "C-H", "radicals_formed": "CS(=O)(=O)C1[CH]CCC1C(N)=O + hydrogen atom ([H])", "enthalpy_of_homolysis_ev": 4.243}
{"bond": "C-H", "radicals_formed": "CS(=O)(=O)C1CC[CH]C1C(N)=O + hydrogen atom ([H])", "enthalpy_of_homolysis_ev": 4.333}
{"bond": "C-H", "radicals_formed": "CS(=O)(=O)C1C[CH]CC1C(N)=O + hydrogen atom ([H])", "enthalpy_of_homolysis_ev": 4.340}
{"bond": "C-N", "radicals_formed": "CS(=O)(=O)C1CCCC1[C]=O + amino radical ([NH2])", "enthalpy_of_homolysis_ev": 4.442}
{"bond": "C-H", "radicals_formed": "[CH2]S(=O)(=O)C1CCCC1C(N)=O + hydrogen atom ([H])", "enthalpy_of_homolysis_ev": 4.552}
{"bond": "N-H", "radicals_formed": "CS(=O)(=O)C1CCCC1C([NH])=O + hydrogen atom ([H])", "enthalpy_of_homolysis_ev": 5.003}

NC(=O)C#[N+][O-]

{"bond": "C-C", "radicals_formed": "N[C]=O + [C]#[N+][O-]", "enthalpy_of_homolysis_ev": 3.829}
{"bond": "C-N", "radicals_formed": "amino radical ([NH2]) + O=[C]C#[N+][O-]", "enthalpy_of_homolysis_ev": 4.143}
{"bond": "N-H", "radicals_formed": "[NH]C(=O)C#[N+][O-] + hydrogen atom ([H])", "enthalpy_of_homolysis_ev": 4.957}

Nc1ccc(C=CC2CC2CCl)cc1

{"bond": "C-Cl", "radicals_formed": "[CH2]C1CC1C=Cc1ccc(N)cc1 + chlorine atom ([Cl])", "enthalpy_of_homolysis_ev": 3.517}
{"bond": "N-H", "radicals_formed": "[NH]c1ccc(C=CC2CC2CCl)cc1 + hydrogen atom ([H])", "enthalpy_of_homolysis_ev": 3.844}
{"bond": "C-H", "radicals_formed": "Nc1ccc(C=C[C]2CC2CCl)cc1 + hydrogen atom ([H])", "enthalpy_of_homolysis_ev": 3.911}
{"bond": "C-H", "radicals_formed": "Nc1ccc(C=CC2CC2[CH]Cl)cc1 + hydrogen atom ([H])", "enthalpy_of_homolysis_ev": 4.162}
{"bond": "C-C", "radicals_formed": "Nc1ccc(C=CC2[CH]C2)cc1 + [CH2]Cl", "enthalpy_of_homolysis_ev": 4.199}
{"bond": "C-H", "radicals_formed": "Nc1ccc([C]=CC2CC2CCl)cc1 + hydrogen atom ([H])", "enthalpy_of_homolysis_ev": 4.483}
{"bond": "C-N", "radicals_formed": "amino radical ([NH2]) + ClCC1CC1C=Cc1cc[c]cc1", "enthalpy_of_homolysis_ev": 4.528}
{"bond": "C-H", "radicals_formed": "Nc1ccc(C=[C]C2CC2CCl)cc1 + hydrogen atom ([H])", "enthalpy_of_homolysis_ev": 4.637}
{"bond": "C-H", "radicals_formed": "Nc1ccc(C=CC2C[C]2CCl)cc1 + hydrogen atom ([H])", "enthalpy_of_homolysis_ev": 4.643}
{"bond": "C-H", "radicals_formed": "Nc1ccc(C=CC2[CH]C2CCl)cc1 + hydrogen atom ([H])", "enthalpy_of_homolysis_ev": 4.723}
{"bond": "C-C", "radicals_formed": "[CH]=Cc1ccc(N)cc1 + ClCC1[CH]C1", "enthalpy_of_homolysis_ev": 4.805}
{"bond": "C-H", "radicals_formed": "Nc1c[c]c(C=CC2CC2CCl)cc1 + hydrogen atom ([H])", "enthalpy_of_homolysis_ev": 4.865}
{"bond": "C-H", "radicals_formed": "Nc1[c]cc(C=CC2CC2CCl)cc1 + hydrogen atom ([H])", "enthalpy_of_homolysis_ev": 4.908}
{"bond": "C-C", "radicals_formed": "Nc1cc[c]cc1 + [CH]=CC1CC1CCl", "enthalpy_of_homolysis_ev": 5.155}

O=C(O)C1CC(Cl)OC1=O

{"bond": "C-Cl", "radicals_formed": "O=C(O)C1C[CH]OC1=O + chlorine atom ([Cl])", "enthalpy_of_homolysis_ev": 3.609}
{"bond": "C-C", "radicals_formed": "O=[C]O + O=C1[CH]CC(Cl)O1", "enthalpy_of_homolysis_ev": 3.699}
{"bond": "C-H", "radicals_formed": "O=C(O)[C]1CC(Cl)OC1=O + hydrogen atom ([H])", "enthalpy_of_homolysis_ev": 3.943}
{"bond": "C-H", "radicals_formed": "O=C(O)C1C[C](Cl)OC1=O + hydrogen atom ([H])", "enthalpy_of_homolysis_ev": 4.278}
{"bond": "C-H", "radicals_formed": "O=C(O)C1[CH]C(Cl)OC1=O + hydrogen atom ([H])", "enthalpy_of_homolysis_ev": 4.360}
{"bond": "C-O", "radicals_formed": "O=[C]C1CC(Cl)OC1=O + hydroxyl radical ([OH])", "enthalpy_of_homolysis_ev": 4.819}
{"bond": "O-H", "radicals_formed": "[O]C(=O)C1CC(Cl)OC1=O + hydrogen atom ([H])", "enthalpy_of_homolysis_ev": 4.859}

CC(=O)NC1CCC=C1S(C)(=O)=O

{"bond": "C-S", "radicals_formed": "CC(=O)NC1CCC=C1[S](=O)=O + methyl radical ([CH3])", "enthalpy_of_homolysis_ev": 3.188}
{"bond": "C-H", "radicals_formed": "CC(=O)N[C]1CCC=C1S(C)(=O)=O + hydrogen atom ([H])", "enthalpy_of_homolysis_ev": 3.496}
{"bond": "C-H", "radicals_formed": "CC(=O)NC1C[CH]C=C1S(C)(=O)=O + hydrogen atom ([H])", "enthalpy_of_homolysis_ev": 3.622}
{"bond": "C-N", "radicals_formed": "CC([NH])=O + CS(=O)(=O)C1=CCC[CH]1", "enthalpy_of_homolysis_ev": 3.682}
{"bond": "C-S", "radicals_formed": "CC(=O)NC1[C]=CCC1 + C[S](=O)=O", "enthalpy_of_homolysis_ev": 3.799}
{"bond": "C-C", "radicals_formed": "methyl radical ([CH3]) + CS(=O)(=O)C1=CCCC1N[C]=O", "enthalpy_of_homolysis_ev": 3.879}
{"bond": "C-N", "radicals_formed": "acetyl radical (C[C]=O) + CS(=O)(=O)C1=CCCC1[NH]", "enthalpy_of_homolysis_ev": 4.236}
{"bond": "C-H", "radicals_formed": "[CH2]C(=O)NC1CCC=C1S(C)(=O)=O + hydrogen atom ([H])", "enthalpy_of_homolysis_ev": 4.278}
{"bond": "C-H", "radicals_formed": "CC(=O)NC1[CH]CC=C1S(C)(=O)=O + hydrogen atom ([H])", "enthalpy_of_homolysis_ev": 4.290}
{"bond": "C-H", "radicals_formed": "[CH2]S(=O)(=O)C1=CCCC1NC(C)=O + hydrogen atom ([H])", "enthalpy_of_homolysis_ev": 4.537}
{"bond": "N-H", "radicals_formed": "CC(=O)[N]C1CCC=C1S(C)(=O)=O + hydrogen atom ([H])", "enthalpy_of_homolysis_ev": 4.666}
{"bond": "C-H", "radicals_formed": "CC(=O)NC1CC[C]=C1S(C)(=O)=O + hydrogen atom ([H])", "enthalpy_of_homolysis_ev": 5.037}